Calculated reaction energies (gas phase, 298.15 K, from a machine-learned potential, ±2 kJ/mol)

reaction,type,reaction enthalpy (kJ/mol),Gibbs energy of reaction (kJ/mol)
CC(C)OC(=O)CBr + O ⇌ CC(C)O + O=C(O)CBr,hydrolysis of the C(=O)-O bond,24,17
CC(C)OC(=O)CBr + N ⇌ CC(C)OC(=O)CN + Br,exchange of bromine for amino,4,4
ONc1ccnnn1 + O[N+](=O)[O-] ⇌ O=[N+]([O-])c1cc(NO)nnn1 + O,nitration of the aromatic ring with nitric acid,-100,-94
ONc1ccnnn1 + O[N+](=O)[O-] ⇌ O=[N+]([O-])c1cnnnc1NO + O,nitration of the aromatic ring with nitric acid,-104,-99
C=CCN=NC + C ⇌ C=CC + CN=NC,exchange of groups with methane,11,5
C=CCN=NC + ClCl ⇌ C=CC(Cl)N=NC + Cl,chlorination of a saturated carbon,-122,-120
COCC(C)(C)C + ClCl ⇌ COC(Cl)C(C)(C)C + Cl,chlorination of a saturated carbon,-144,-140
COCC(C)(C)C + C ⇌ CC(C)C + CCOC,exchange of groups with methane,22,15